**Computed geometry and vibrations (isolated molecules, Å, at the energy minimum)**

CC(C)c1cccc2cc(Cl)[nH]c12, C11H12ClN:

Harmonic vibrations (cm^-1): 64, 104, 113, 128, 200, 213, 229, 257, 285, 301, 336, 362, 395, 434, 496, 558, 561, 612, 620, 640, 696, 756, 773, 815, 862, 904, 906, 930, 962, 972, 975, 994, 1077, 1114, 1140, 1141, 1172, 1199, 1217, 1262, 1300, 1348, 1353, 1359, 1384, 1406, 1424, 1445, 1464, 1490, 1498, 1505, 1517, 1530, 1568, 1640, 1656, 3035, 3036, 3040, 3104, 3110, 3120, 3121, 3171, 3187, 3203, 3269, 3698
Zero-point energy: 128.3 kcal/mol
Entropy at 298.15 K (vibrations below 60 cm^-1 counted as 60): 450.6 J/(mol K)
Rotational constants (GHz): 0.989, 0.547, 0.381

25
CC(C)c1cccc2cc(Cl)[nH]c12 C11H12ClN
H 2.766 -2.681 0.666
C -0.627 1.591 0.626
H 2.980 -0.848 2.315
C 0.198 -0.652 -0.312
Cl -1.319 -2.513 -3.320
C 0.297 0.397 0.614
H -2.493 0.576 0.112
C 0.677 -2.625 -1.388
H 1.440 1.064 2.279
N -0.689 -0.836 -1.354
H -1.440 -0.232 -1.625
H -2.703 2.086 0.989
H -0.297 2.221 1.454
H -2.154 0.634 1.835
H -1.127 3.322 -0.574
H 0.519 2.726 -0.827
C 1.320 0.278 1.544
C 2.202 -0.815 1.566
H 1.117 -3.561 -1.683
C 2.087 -1.840 0.648
C -2.078 1.197 0.906
C -0.513 2.424 -0.651
H -0.847 1.872 -1.530
C 1.070 -1.764 -0.311
C -0.387 -2.018 -1.981

CC(=O)CC(=O)OCC(C)(C)C, C9H16O3:

Harmonic vibrations (cm^-1): 29, 38, 63, 78, 92, 111, 158, 218, 245, 264, 274, 287, 295, 341, 354, 382, 405, 439, 462, 531, 546, 646, 747, 768, 838, 869, 888, 934, 953, 957, 967, 970, 990, 1034, 1056, 1074, 1093, 1180, 1203, 1257, 1260, 1296, 1312, 1349, 1356, 1400, 1401, 1408, 1411, 1437, 1452, 1474, 1485, 1487, 1489, 1494, 1497, 1513, 1517, 1530, 1781, 1806, 3025, 3028, 3033, 3045, 3064, 3067, 3098, 3101, 3104, 3110, 3116, 3121, 3124, 3128, 3131, 3166
Zero-point energy: 151.0 kcal/mol
Entropy at 298.15 K (vibrations below 60 cm^-1 counted as 60): 496.7 J/(mol K)
Rotational constants (GHz): 1.665, 0.537, 0.482

28
CC(=O)CC(=O)OCC(C)(C)C C9H16O3
H 0.762 -1.441 -1.733
O 1.842 -1.579 0.285
H -1.440 1.229 -0.261
C 1.748 2.058 3.284
H -1.702 1.373 -2.005
H -2.490 -1.642 0.070
C 1.681 -0.387 0.276
H 1.878 2.999 2.749
C 0.276 -0.472 -1.638
H -1.360 -2.293 -2.739
H -0.997 -1.034 0.786
C -1.823 -1.322 -2.560
H 0.413 0.102 -2.553
H 1.018 2.188 4.077
H -1.705 -0.714 -3.458
H 2.716 1.785 3.702
C -1.422 -1.501 -0.101
H 3.106 0.059 1.787
C 2.285 0.561 1.278
H -2.890 -1.483 -2.401
H -0.961 -2.482 -0.226
H -2.930 0.619 -0.985
O 0.156 0.541 2.365
O 0.952 0.292 -0.620
C 1.271 1.006 2.320
C -1.210 -0.636 -1.341
C -1.856 0.731 -1.135
H 2.681 1.444 0.776